Vibrations of CN(C)/C=C/C=C\Oc1ccccc1, C12H15NO (calculated, gas phase, harmonic)

Frequencies (harmonic, cm-1): 22, 38, 44, 91, 114, 180, 193, 200, 234, 249, 269, 338, 362, 411, 420, 458, 497, 515, 550, 590, 622, 702, 708, 767, 770, 838, 840, 858, 885, 908, 920, 973, 980, 998, 1015, 1038, 1053, 1085, 1098, 1116, 1128, 1158, 1170, 1175, 1187, 1232, 1258, 1288, 1322, 1324, 1353, 1356, 1385, 1437, 1449, 1473, 1491, 1492, 1498, 1515, 1528, 1530, 1638, 1646, 1672, 1712, 2976, 2981, 3084, 3088, 3130, 3135, 3154, 3171, 3183, 3190, 3193, 3204, 3207, 3209, 3213
Zero-point energy: 642.9 kJ/mol
Entropy at 298.15 K (vibrations below 60 cm^-1 counted as 60): 490.0 J/(mol K)
Rotational constants (GHz): 2.027, 0.228, 0.216